Computed tautomeric equilibria (isolated molecules, 298.15 K, ±2 kJ/mol)

tautomer A: tautomer B | ΔH (A to B) (kJ/mol) | ΔG (A to B) (kJ/mol) | B at equilibrium (%)
CS(=O)CC(=O)SCCCl: CS(=O)C=C(O)SCCCl | 44 | 46 | <1
CS(=O)CSC(=O)CC(C)(C)C: CS(=O)CSC(O)=CC(C)(C)C | 56 | 58 | <1
CS(=O)CSC(=O)CC1CCC1: CS(=O)CSC(O)=CC1CCC1 | 48 | 50 | <1
CS(=O)CSC(=O)CCN: CS(=O)CSC(O)=CCN | 62 | 60 | <1